Computed bonds broken and formed (gas phase, 298.15 K, bond dissociation enthalpies in kcal/mol, ±0.5 kcal/mol)

C=C(C)CC(Cl)C(C)=O + Cl -> C=C(CCl)CC(Cl)C(C)=O + [H][H]
Broken: C-H in C=C(C)CC(Cl)C(C)=O 88.6, Cl-H in Cl 103.0
Formed: C-Cl in C=C(CCl)CC(Cl)C(C)=O 71.2, H-H in [H][H] 104.1
ΔH = 191.6 - 175.3 = 16.3 kcal/mol

N#CCc1ccccn1 + CCl -> C + N#CCc1cccc(Cl)n1
Broken: H-C in N#CCc1ccccn1 107.8, C-Cl in CCl 83.6
Formed: H-C in C 104.7, C-Cl in N#CCc1cccc(Cl)n1 92.9
ΔH = 191.4 - 197.6 = -6.2 kcal/mol

CN(C)C1CCC(c2ccncc2)C1 + Cl -> ClC1CCC(c2ccncc2)C1 + CNC
Broken: C-N in CN(C)C1CCC(c2ccncc2)C1 76.8, Cl-H in Cl 103.0
Formed: C-Cl in ClC1CCC(c2ccncc2)C1 83.1, N-H in CNC 93.8
ΔH = 179.8 - 176.9 = 2.9 kcal/mol